Calculated binding of pairs of molecules (isolated molecules, best geometry found, against the relaxed molecules far apart, ±0.4 kJ/mol):

pair                                            interaction energy (kJ/mol)  closest contact
hydronium ([OH3+]) with hydrogen fluoride (F)   -77.2                        H···F 1.50 Å
C=C(C)CP with acetamide (CC(N)=O)               -25.3                        C···H 2.48 Å
C[SiH2]C(F)F with methanethiol (CS)             -13.8                        F···H 2.57 Å
NN1CCCO1 with OC=O                              -41.2                        N···H 1.80 Å
N/C=C/CBr with hydrogen bromide (Br)            -23.6                        N···H 1.87 Å
O=C1C[C@@H]1CCl with tetrahydrofuran (C1CCOC1)  -28.6                        H···O 2.24 Å